**Tautomers (computed, isolated molecules, 298.15 K, from a machine-learned potential, ±0.4 kcal/mol)**

tautomer A            tautomer B            ΔH (A to B) (kcal/mol)  ΔG (A to B) (kcal/mol)
CC(CCN)C[N+](=O)[O-]  CC(C=[N+]([O-])O)CCN  10.5                    10.0
CC(CCO)CC(=O)O        CC(C=C(O)O)CCO        24.1                    24.2
CC(CCO)CC(N)=O        CC(CCO)CC(=N)O        14.7                    14.2
CC(CCO)CC(N)=O        CC(C=C(N)O)CCO        23.7                    23.7
CC(CCO)C[N+](=O)[O-]  CC(C=[N+]([O-])O)CCO  8.7                     9.2
CC(CCl)CC(N)=O        CC(CCl)CC(=N)O        11.9                    12.3
CC(CCl)CC(N)=O        CC(C=C(N)O)CCl        23.1                    23.6
CC(CCl)C[N+](=O)[O-]  CC(C=[N+]([O-])O)CCl  11.3                    11.1
CC(CF)CC(=O)O         CC(C=C(O)O)CF         25.9                    26.2
CC(CF)CC(N)=O         CC(CF)CC(=N)O         11.9                    12.6
CC(CF)CC(N)=O         CC(C=C(N)O)CF         23.9                    24.9
CC(CS)CC(=O)O         CC(C=C(O)O)CS         23.0                    23.7
CCCC(C)CC(C)=O        C=C(O)CC(C)CCC        11.6                    12.4
CCCC(C)CC(C)=O        CCCC(C)C=C(C)O        11.2                    11.9
CCCC(C)CC(N)=O        CCCC(C)CC(=N)O        11.6                    12.8
CCCC(C)CC(N)=O        CCCC(C)C=C(N)O        23.7                    24.3
COC(=O)CC(C)CF        COC(O)=CC(C)CF        25.7                    25.6